**Bond strengths, computed (isolated molecules, 298.15 K, machine-learned potential, ±1.9 kJ/mol)**

OB(O)N1CCCO1:

{"bond": "C-H", "radicals_formed": "OB(O)N1[CH]CCO1 + [H] (hydrogen atom)", "bond_dissociation_enthalpy_kj_per_mol": 383}
{"bond": "C-H", "radicals_formed": "OB(O)N1CC[CH]O1 + [H] (hydrogen atom)", "bond_dissociation_enthalpy_kj_per_mol": 397}
{"bond": "C-H", "radicals_formed": "OB(O)N1C[CH]CO1 + [H] (hydrogen atom)", "bond_dissociation_enthalpy_kj_per_mol": 416}
{"bond": "B-N", "radicals_formed": "O[B]O + C1C[N]OC1", "bond_dissociation_enthalpy_kj_per_mol": 420}
{"bond": "O-H", "radicals_formed": "[O]B(O)N1CCCO1 + [H] (hydrogen atom)", "bond_dissociation_enthalpy_kj_per_mol": 446}
{"bond": "B-O", "radicals_formed": "[OH] (hydroxyl radical) + O[B]N1CCCO1", "bond_dissociation_enthalpy_kj_per_mol": 615}

SN1CCCO1:

{"bond": "N-S", "radicals_formed": "[SH] (sulfanyl radical) + C1C[N]OC1", "bond_dissociation_enthalpy_kj_per_mol": 188}
{"bond": "S-H", "radicals_formed": "[S]N1CCCO1 + [H] (hydrogen atom)", "bond_dissociation_enthalpy_kj_per_mol": 297}
{"bond": "C-H", "radicals_formed": "SN1[CH]CCO1 + [H] (hydrogen atom)", "bond_dissociation_enthalpy_kj_per_mol": 392}
{"bond": "C-H", "radicals_formed": "SN1CC[CH]O1 + [H] (hydrogen atom)", "bond_dissociation_enthalpy_kj_per_mol": 396}
{"bond": "C-H", "radicals_formed": "SN1C[CH]CO1 + [H] (hydrogen atom)", "bond_dissociation_enthalpy_kj_per_mol": 414}

[SiH3]N1CCCO1:

{"bond": "N-Si", "radicals_formed": "[SiH3] + C1C[N]OC1", "bond_dissociation_enthalpy_kj_per_mol": 302}
{"bond": "Si-H", "radicals_formed": "[SiH2]N1CCCO1 + [H] (hydrogen atom)", "bond_dissociation_enthalpy_kj_per_mol": 374}
{"bond": "C-H", "radicals_formed": "[SiH3]N1[CH]CCO1 + [H] (hydrogen atom)", "bond_dissociation_enthalpy_kj_per_mol": 380}
{"bond": "C-H", "radicals_formed": "[SiH3]N1CC[CH]O1 + [H] (hydrogen atom)", "bond_dissociation_enthalpy_kj_per_mol": 394}
{"bond": "C-H", "radicals_formed": "[SiH3]N1C[CH]CO1 + [H] (hydrogen atom)", "bond_dissociation_enthalpy_kj_per_mol": 415}

c1cc(N2CCCO2)ccn1:

{"bond": "C-N", "radicals_formed": "[c]1ccncc1 + C1C[N]OC1", "bond_dissociation_enthalpy_kj_per_mol": 338}
{"bond": "C-H", "radicals_formed": "[CH]1CCON1c1ccncc1 + [H] (hydrogen atom)", "bond_dissociation_enthalpy_kj_per_mol": 387}
{"bond": "C-H", "radicals_formed": "[CH]1CCN(c2ccncc2)O1 + [H] (hydrogen atom)", "bond_dissociation_enthalpy_kj_per_mol": 398}
{"bond": "C-H", "radicals_formed": "[CH]1CON(c2ccncc2)C1 + [H] (hydrogen atom)", "bond_dissociation_enthalpy_kj_per_mol": 416}
{"bond": "C-H", "radicals_formed": "[c]1cc(N2CCCO2)ccn1 + [H] (hydrogen atom)", "bond_dissociation_enthalpy_kj_per_mol": 449}
{"bond": "C-H", "radicals_formed": "[c]1cnccc1N1CCCO1 + [H] (hydrogen atom)", "bond_dissociation_enthalpy_kj_per_mol": 471}

c1csc(N2CCCO2)c1:

{"bond": "C-N", "radicals_formed": "[c]1cccs1 + C1C[N]OC1", "bond_dissociation_enthalpy_kj_per_mol": 343}
{"bond": "C-H", "radicals_formed": "[CH]1CCON1c1cccs1 + [H] (hydrogen atom)", "bond_dissociation_enthalpy_kj_per_mol": 394}
{"bond": "C-H", "radicals_formed": "[CH]1CCN(c2cccs2)O1 + [H] (hydrogen atom)", "bond_dissociation_enthalpy_kj_per_mol": 399}
{"bond": "C-H", "radicals_formed": "[CH]1CON(c2cccs2)C1 + [H] (hydrogen atom)", "bond_dissociation_enthalpy_kj_per_mol": 416}
{"bond": "C-H", "radicals_formed": "[c]1csc(N2CCCO2)c1 + [H] (hydrogen atom)", "bond_dissociation_enthalpy_kj_per_mol": 481}
{"bond": "C-H", "radicals_formed": "[c]1ccsc1N1CCCO1 + [H] (hydrogen atom)", "bond_dissociation_enthalpy_kj_per_mol": 483}
{"bond": "C-H", "radicals_formed": "[c]1ccc(N2CCCO2)s1 + [H] (hydrogen atom)", "bond_dissociation_enthalpy_kj_per_mol": 493}